Computed reaction enthalpies from bond strengths (isolated molecules, 298.15 K, bond dissociation enthalpies in kJ/mol, ±2 kJ/mol)

N#Cc1cccc(CO)c1Cl + water (O) -> OCO + N#Cc1ccccc1Cl
Broken: C-C in N#Cc1cccc(CO)c1Cl 427, O-H in water (O) 496
Formed: C-O in OCO 413, C-H in N#Cc1ccccc1Cl 481
ΔH = 923 - 894 = 29 kJ/mol